Reaction enthalpies from bond strengths (computed, isolated molecules, 298.15 K, bond dissociation enthalpies in kcal/mol, machine-learned potential, ±0.5 kcal/mol):

O=CC=CC=CCl + ClCl -> ClC=CC=CCl + O=CCl
Broken: C-C in O=CC=CC=CCl 98.9, Cl-Cl in ClCl 57.8
Formed: C-Cl in ClC=CC=CCl 96.6, C-Cl in O=CCl 82.9
ΔH = 156.7 - 179.5 = -22.8 kcal/mol